Calculated conformers (isolated molecules, atoms numbered as in the SMILES, hydrogens last, from a machine-learned potential, ±0.004 eV)

C[C@@H]1C[C@H]2C[C@@H](/C=N/OC#N)[C@@H](P(C)C)[C@H]2CC[C@@]1(Br)[N+](=O)[O-]:

conformer: shape | energy above the lowest (eV)
- 1: C5-C6-C7-N8 -12°; C7-N8-O9-C10 180°; C6-C12-P13-C14 -171°; C18-C19-N21-O22 -91° | 0.000
- 2: C5-C6-C7-N8 -6°; C7-N8-O9-C10 178°; C6-C12-P13-C14 -162°; C18-C19-N21-O22 -30° | 0.075
- 3: C5-C6-C7-N8 -133°; C7-N8-O9-C10 179°; C6-C12-P13-C14 -172°; C18-C19-N21-O22 151° | 0.084
- 4: C5-C6-C7-N8 -122°; C7-N8-O9-C10 179°; C6-C12-P13-C14 -72°; C18-C19-N21-O22 -122° | 0.095
- 5: C5-C6-C7-N8 -120°; C7-N8-O9-C10 179°; C6-C12-P13-C14 -71°; C18-C19-N21-O22 62° | 0.101

C[C@@H]1C[C@@H]2C[C@@H](N(C)CNO)[C@@H]21:

- 1: C5-C6-N7-C8 173°; C6-N7-C9-N10 156°; N7-C9-N10-O11 -52°; C9-N10-O11-H29 39°; hydrogen bond O11-H···N7 2.12 Å | 0.000
- 2: C5-C6-N7-C8 -65°; C6-N7-C9-N10 -161°; N7-C9-N10-O11 80°; C9-N10-O11-H29 -100° | 0.002
- 3: C5-C6-N7-C8 -64°; C6-N7-C9-N10 63°; N7-C9-N10-O11 92°; C9-N10-O11-H29 -125° | 0.029
- 4: C5-C6-N7-C8 -65°; C6-N7-C9-N10 -160°; N7-C9-N10-O11 -76°; C9-N10-O11-H29 -125° | 0.036
- 5: C5-C6-N7-C8 -78°; C6-N7-C9-N10 145°; N7-C9-N10-O11 -53°; C9-N10-O11-H29 42°; hydrogen bond O11-H···N7 2.12 Å | 0.069

C[C@@H]1C[C@@H]2C[C@@](N)([N+](=O)[O-])[C@@]2(Cl)[C@H]1C(F)F:

- 1: C5-C6-N7-H26 -54°; C5-C6-N8-O9 172°; C11-C13-C14-F15 176° | 0.000
- 2: C5-C6-N7-H26 -59°; C5-C6-N8-O9 21°; C11-C13-C14-F15 -68° | 0.058
- 3: C5-C6-N7-H26 179°; C5-C6-N8-O9 27°; C11-C13-C14-F15 -65° | 0.132
- 4: C5-C6-N7-H26 68°; C5-C6-N8-O9 84°; C11-C13-C14-F15 -65° | 0.183

C[C@@H]1C[C@@H]2C[C@](N)([N+](=O)[O-])[C@@]2(Cl)[C@@H]1C(F)F:

- 1: C5-C6-N7-H26 -64°; C5-C6-N8-O9 -169°; C11-C13-C14-F15 60° | 0.000
- 2: C5-C6-N7-H26 -62°; C5-C6-N8-O9 -166°; C11-C13-C14-F15 170° | 0.151
- 3: C5-C6-N7-H26 161°; C5-C6-N8-O9 -171°; C11-C13-C14-F15 60° | 0.165
- 4: C5-C6-N7-H26 -64°; C5-C6-N8-O9 -169°; C11-C13-C14-F15 60° | 0.187